Computed positions (Å), molecules relaxed and distorted. Atoms in the order of the SMILES, hydrogens last

CN(C)/C=C/C=C\C=C/Br:

5.839 eV higher:
atom x y z
C1 -2.286 -2.799 0.369
N2 -1.293 -1.633 0.770
C3 -0.141 -2.295 1.306
C4 -1.381 -0.525 0.030
C5 -0.176 0.266 -0.075
C6 -0.364 1.508 -0.749
C7 0.735 2.323 -1.030
C8 2.223 2.183 -0.642
C9 2.966 3.050 -0.708
Br10 2.770 4.694 -1.813
H11 -3.066 -2.135 -0.013
H12 -2.542 -3.324 1.234
H13 -1.917 -3.262 -0.349
H14 -0.439 -3.029 2.001
H15 0.552 -2.526 0.711
H16 0.337 -1.368 2.049
H17 -2.119 -0.319 -0.515
H18 0.679 -0.099 0.546
H19 -1.216 1.648 -1.314
H20 0.472 3.215 -1.742
H21 2.264 1.482 0.077
H22 4.087 3.010 -0.391

Relaxed:
atom x y z
C1 -2.299 -2.715 0.386
N2 -1.361 -1.703 0.829
C3 -0.145 -2.212 1.419
C4 -1.273 -0.567 0.066
C5 -0.196 0.241 -0.077
C6 -0.288 1.460 -0.839
C7 0.693 2.366 -1.060
C8 2.037 2.265 -0.543
C9 3.037 3.132 -0.742
Br10 2.877 4.699 -1.776
H11 -3.211 -2.234 0.041
H12 -2.548 -3.369 1.219
H13 -1.897 -3.326 -0.430
H14 -0.390 -3.049 2.067
H15 0.573 -2.548 0.661
H16 0.325 -1.437 2.020
H17 -2.198 -0.303 -0.434
H18 0.742 -0.019 0.392
H19 -1.256 1.663 -1.285
H20 0.467 3.235 -1.664
H21 2.288 1.411 0.075
H22 4.024 3.006 -0.328

NC[C@H](N)C(=O)O:

Relaxed:
atom x y z
N1 0.641 -0.535 1.538
C2 0.489 0.742 0.844
C3 -0.256 0.496 -0.462
N4 -1.564 -0.131 -0.291
C5 0.599 -0.378 -1.387
O6 1.796 -0.286 -1.452
O7 -0.104 -1.236 -2.124
H8 1.409 -1.052 1.129
H9 0.870 -0.389 2.511
H10 1.437 1.238 0.625
H11 -0.112 1.405 1.465
H12 -0.385 1.443 -0.991
H13 -2.281 0.560 -0.126
H14 -1.516 -0.735 0.524
H15 -1.024 -1.141 -1.802

4.422 eV higher:
atom x y z
N1 0.468 -0.550 1.539
C2 0.559 0.716 0.910
C3 -0.164 0.465 -0.433
N4 -1.479 -0.196 -0.340
C5 0.680 -0.465 -1.436
O6 1.713 -0.198 -1.518
O7 -0.095 -1.174 -2.138
H8 1.637 -0.742 1.130
H9 0.823 -0.473 2.623
H10 1.317 1.297 0.521
H11 0.004 1.391 1.504
H12 -0.482 1.477 -0.947
H13 -2.192 0.717 -0.214
H14 -1.517 -0.708 0.499
H15 -1.059 -1.129 -1.609